# Conformers, computed (isolated molecules, atoms numbered as in the SMILES, hydrogens last, machine-learned potential, ±0.004 eV)

## C=C[C@H](C=O)/C=C/C(F)F

conformer,shape,ΔE (eV)
1,C1-C2-C3-C4 -109°; C2-C3-C4-O5 -127°; C2-C3-C6-C7 -20°; C6-C7-C8-F9 -122°,0.000
2,C1-C2-C3-C4 -108°; C2-C3-C4-O5 -111°; C2-C3-C6-C7 -112°; C6-C7-C8-F9 -120°,0.018
3,C1-C2-C3-C4 -106°; C2-C3-C4-O5 -115°; C2-C3-C6-C7 -114°; C6-C7-C8-F9 -9°,0.051
4,C1-C2-C3-C4 -122°; C2-C3-C4-O5 133°; C2-C3-C6-C7 -3°; C6-C7-C8-F9 -126°,0.063
5,C1-C2-C3-C4 26°; C2-C3-C4-O5 -123°; C2-C3-C6-C7 10°; C6-C7-C8-F9 130°,0.072

## C=C[C@H](C=O)/C=C/CCO

conformer,shape,ΔE (eV)
1,C1-C2-C3-C4 24°; C2-C3-C4-O5 -114°; C2-C3-C6-C7 28°; C6-C7-C8-C9 -94°; C7-C8-C9-O10 63°; hydrogen bond O10-H···O5 2.27 Å,0.000
2,C1-C2-C3-C4 137°; C2-C3-C4-O5 -3°; C2-C3-C6-C7 -127°; C6-C7-C8-C9 -108°; C7-C8-C9-O10 63°,0.035
3,C1-C2-C3-C4 25°; C2-C3-C4-O5 -115°; C2-C3-C6-C7 -113°; C6-C7-C8-C9 -107°; C7-C8-C9-O10 64°,0.060
4,C1-C2-C3-C4 -105°; C2-C3-C4-O5 -123°; C2-C3-C6-C7 -124°; C6-C7-C8-C9 17°; C7-C8-C9-O10 64°,0.061
5,C1-C2-C3-C4 143°; C2-C3-C4-O5 -2°; C2-C3-C6-C7 -124°; C6-C7-C8-C9 -114°; C7-C8-C9-O10 -176°,0.086

## C=C[C@H](C=O)/C=C\OC(F)(F)F

conformer,shape,ΔE (eV)
1,C1-C2-C3-C4 -110°; C2-C3-C4-O5 -113°; C2-C3-C6-C7 -86°; C6-C7-O8-C9 -175°; C7-O8-C9-F10 180°,0.000
2,C1-C2-C3-C4 24°; C2-C3-C4-O5 -114°; C2-C3-C6-C7 -92°; C6-C7-O8-C9 -173°; C7-O8-C9-F10 -61°,0.028
3,C1-C2-C3-C4 122°; C2-C3-C4-O5 102°; C2-C3-C6-C7 -117°; C6-C7-O8-C9 178°; C7-O8-C9-F10 180°,0.046
4,C1-C2-C3-C4 -17°; C2-C3-C4-O5 111°; C2-C3-C6-C7 -123°; C6-C7-O8-C9 -179°; C7-O8-C9-F10 179°,0.080
5,C1-C2-C3-C4 132°; C2-C3-C4-O5 19°; C2-C3-C6-C7 81°; C6-C7-O8-C9 -166°; C7-O8-C9-F10 -180°,0.081